# Conformers, computed (gas phase, atoms numbered as in the SMILES, hydrogens last, ±0.1 kcal/mol)

## Nc1cccc(NC[N+](=O)[O-])c1

conformer  shape                                                                     energy above the lowest (kcal/mol)
1          H13-N1-C2-C3 26°; C5-C6-N7-C8 -171°; C6-N7-C8-N9 65°; N7-C8-N9-O10 33°    0.00
2          H13-N1-C2-C3 -157°; C5-C6-N7-C8 12°; C6-N7-C8-N9 66°; N7-C8-N9-O10 -153°  0.26
3          H13-N1-C2-C3 25°; C5-C6-N7-C8 11°; C6-N7-C8-N9 66°; N7-C8-N9-O10 28°      0.36

## CS(=O)(=O)[C@@H]1C[C@@H](C#N)[C@@H](OCO)C1

conformer  shape                                                                                                               energy above the lowest (kcal/mol)
1          C1-S2-C5-C6 -180°; C7-C10-O11-C12 -122°; C10-O11-C12-O13 57°; O11-C12-O13-H25 59°                                   0.00
2          C1-S2-C5-C6 -69°; C7-C10-O11-C12 -89°; C10-O11-C12-O13 113°; O11-C12-O13-H25 -81°; hydrogen bond O13-H···N9 2.16 Å  1.31
3          C1-S2-C5-C6 180°; C7-C10-O11-C12 -141°; C10-O11-C12-O13 -69°; O11-C12-O13-H25 -72°                                  1.64
4          C1-S2-C5-C6 -173°; C7-C10-O11-C12 -65°; C10-O11-C12-O13 -61°; O11-C12-O13-H25 -67°                                  2.25
5          C1-S2-C5-C6 179°; C7-C10-O11-C12 -69°; C10-O11-C12-O13 -42°; O11-C12-O13-H25 102°                                   2.51

## CS(=O)(=O)[C@@H]1C[C@@H](C#N)[C@H](OCO)C1

conformer  shape                                                                                                                energy above the lowest (kcal/mol)
1          C1-S2-C5-C6 -60°; C7-C10-O11-C12 -176°; C10-O11-C12-O13 134°; O11-C12-O13-H25 -54°; hydrogen bond O13-H···O4 1.95 Å  0.00
2          C1-S2-C5-C6 178°; C7-C10-O11-C12 63°; C10-O11-C12-O13 53°; O11-C12-O13-H25 -102°                                     0.40
3          C1-S2-C5-C6 179°; C7-C10-O11-C12 156°; C10-O11-C12-O13 -65°; O11-C12-O13-H25 -62°                                    0.57
4          C1-S2-C5-C6 -179°; C7-C10-O11-C12 -44°; C10-O11-C12-O13 -67°; O11-C12-O13-H25 90°; hydrogen bond O13-H···O4 1.92 Å   1.19
5          C1-S2-C5-C6 -175°; C7-C10-O11-C12 87°; C10-O11-C12-O13 69°; O11-C12-O13-H25 66°                                      1.21